Conformers (calculated, gas phase, atoms numbered as in the SMILES, hydrogens last, ±0.4 kJ/mol)

**F[C@H]1C[C@@H]2CCCO[C@@H]2N1**

conformer: shape | ΔE (kJ/mol)
1: C3 on C4 axial; N10 on C9 equatorial | 0.00
2: C3 on C4 equatorial; N10 on C9 axial | 6.02
3: differs in other angles | 12.02
4: differs in other angles | 15.38

**F[C@H]1C[C@@H]2N[C@@H]2N1**

conformer: shape; ΔE (kJ/mol)
1: differs in other angles; 0.00
2: differs in other angles; 2.94
3: differs in other angles; 7.35
4: differs in other angles; 8.08

**F[C@H]1CC[C@H](C(F)(F)F)NC1**

conformer: shape | ΔE (kJ/mol)
1: C4-C5-C6-F7 -56°; F1 on C2 equatorial; C6 on C5 equatorial | 0.00
2: C4-C5-C6-F7 52°; F1 on C2 equatorial; C6 on C5 equatorial | 4.52
3: C4-C5-C6-F7 -64°; F1 on C2 axial; C6 on C5 axial | 6.77
4: C4-C5-C6-F7 -175° | 17.60
5: C4-C5-C6-F7 60° | 20.20

**F[C@H]1CC[C@@H](C(F)(F)F)NC1**

1: C4-C5-C6-F7 -173°; F1 on C2 axial; C6 on C5 equatorial | 0.00
2: C4-C5-C6-F7 -55°; F1 on C2 equatorial; C6 on C5 axial | 13.47
3: C4-C5-C6-F7 -60° | 17.40
4: C4-C5-C6-F7 -67° | 21.22

**F[C@H]1CC[C@H](/C=C\[C@H]2CCCc3cnccc3CC2)C1**

1: C4-C5-C6-C7 122°; C6-C7-C8-C9 91° | 0.00
2: C4-C5-C6-C7 125°; C6-C7-C8-C9 98° | 0.03
3: C4-C5-C6-C7 119°; C6-C7-C8-C9 108° | 5.86
4: C4-C5-C6-C7 119°; C6-C7-C8-C9 -67° | 9.08
5: C4-C5-C6-C7 114°; C6-C7-C8-C9 109° | 12.13

**F[C@H]1CC[C@H](/C=C\[C@@H]2CCCc3cnccc3CC2)C1**

1: C4-C5-C6-C7 123°; C6-C7-C8-C9 -136° | 0.00
2: C4-C5-C6-C7 126°; C6-C7-C8-C9 -133° | 0.15
3: C4-C5-C6-C7 132°; C6-C7-C8-C9 -135° | 0.23
4: C4-C5-C6-C7 116°; C6-C7-C8-C9 -121° | 0.29